Enthalpies of homolysis of NC(Cc1ccccc1)C(=O)OCS, computed (gas phase, 298.15 K, some bonds left out, ±0.6 kcal/mol):

bond: radicals formed; enthalpy of homolysis (kcal/mol)
- C-N: amino radical, [NH2] + O=C([CH]Cc1ccccc1)OCS; 80.4
- C-C: N[CH]C(=O)OCS + benzyl radical, [CH2]c1ccccc1; 58.6
- C-C: [CH2]C(N)C(=O)OCS + phenyl radical, [c]1ccccc1; 103.8
- C-C: N[CH]Cc1ccccc1 + O=[C]OCS; 87.0
- C-O: NC([C]=O)Cc1ccccc1 + [O]CS; 98.3
- C-S: [CH2]OC(=O)C(N)Cc1ccccc1 + sulfanyl radical, [SH]; 74.8
- N-H: [NH]C(Cc1ccccc1)C(=O)OCS + hydrogen atom, [H]; 101.3
- C-H: N[C](Cc1ccccc1)C(=O)OCS + hydrogen atom, [H]; 78.0
- C-H: NC([CH]c1ccccc1)C(=O)OCS + hydrogen atom, [H]; 89.9
- C-H: NC(Cc1[c]cccc1)C(=O)OCS + hydrogen atom, [H]; 111.8
- C-H: NC(Cc1c[c]ccc1)C(=O)OCS + hydrogen atom, [H]; 112.5
- C-H: NC(Cc1cc[c]cc1)C(=O)OCS + hydrogen atom, [H]; 112.9
- C-H: NC(Cc1ccccc1)C(=O)O[CH]S + hydrogen atom, [H]; 96.5
- S-H: NC(Cc1ccccc1)C(=O)OC[S] + hydrogen atom, [H]; 87.5